## Computed tautomeric equilibria (gas phase, 298.15 K, ±2 kJ/mol)

tautomer A                  tautomer B                  ΔH (A to B) (kJ/mol)  ΔG (A to B) (kJ/mol)  B at equilibrium (%)
C#CC=C(O)N(C)CS             C#CCC(=O)N(C)CS             -55.7                 -57.7                 >99
C#CC=C(O)N(C)CS(C)(=O)=O    C#CCC(=O)N(C)CS(C)(=O)=O    -58.3                 -60.7                 >99
C#CC=C(O)N(C)C=[N+]([O-])O  C#CCC(=O)N(C)C[N+](=O)[O-]  -111.4                -111.7                >99
C#CC=C(O)N(C)C[N+](=O)[O-]  C#CCC(=O)N(C)C[N+](=O)[O-]  -53.1                 -54.5                 >99
C#CCC(=O)N(C)C=[N+]([O-])O  C#CCC(=O)N(C)C[N+](=O)[O-]  -61.2                 -60.1                 >99
C#CCC=C(O)N(C)CCOC          C#CCCC(=O)N(C)CCOC          -94.3                 -98.1                 >99